Conformers (computed, isolated molecules, atoms numbered as in the SMILES, hydrogens last, machine-learned potential, ±0.004 eV)

FC(F)CSc1cnc2c(c1)SCCC2

conformer: shape, ΔE (eV)
- 1: F1-C2-C4-S5 174°; C2-C4-S5-C6 -70°; C4-S5-C6-C7 107°, 0.000
- 2: F1-C2-C4-S5 -69°; C2-C4-S5-C6 -75°; C4-S5-C6-C7 112°, 0.000
- 3: F1-C2-C4-S5 175°; C2-C4-S5-C6 -73°; C4-S5-C6-C7 108°, 0.001
- 4: F1-C2-C4-S5 -175°; C2-C4-S5-C6 70°; C4-S5-C6-C7 68°, 0.002
- 5: F1-C2-C4-S5 -58°; C2-C4-S5-C6 84°; C4-S5-C6-C7 76°, 0.051

FC(F)Cc1cccc2n[nH]c(CCl)c12

- 1: F1-C2-C4-C5 179°; C2-C4-C5-C6 -90°; N11-C12-C13-Cl14 -99°, 0.000
- 2: F1-C2-C4-C5 177°; C2-C4-C5-C6 -89°; N11-C12-C13-Cl14 5°, 0.028
- 3: F1-C2-C4-C5 -60°; C2-C4-C5-C6 -91°; N11-C12-C13-Cl14 -100°, 0.038
- 4: F1-C2-C4-C5 -59°; C2-C4-C5-C6 -90°; N11-C12-C13-Cl14 1°, 0.086
- 5: F1-C2-C4-C5 174°; C2-C4-C5-C6 3°; N11-C12-C13-Cl14 95°, 0.112

FC(F)Cc1cccnn1

- 1: F1-C2-C4-C5 -178°; C2-C4-C5-C6 -94°, 0.000
- 2: F1-C2-C4-C5 -53°; C2-C4-C5-C6 -65°, 0.059

FC(F)Cc1nnns1

- 1: F1-C2-C4-C5 64°; C2-C4-C5-N6 85°, 0.000
- 2: F1-C2-C4-C5 -63°; C2-C4-C5-N6 119°, 0.065